Electron affinities of radicals, calculated (isolated molecules, 298.15 K, machine-learned potential, ±3 kJ/mol):

{"radical": "C[N]c1cc(N(Cc2nncc3nccnc23)[Si](C)(C)C)on1", "anion": "C[N-]c1cc(N(Cc2nncc3nccnc23)[Si](C)(C)C)on1", "electron_affinity_kj_per_mol": 208}